A relaxed molecule: calculated positions (Å); atoms in the order of the SMILES, hydrogens last

atom x y z
C1 1.899 -2.815 -3.409
Si2 0.471 -1.659 -3.062
C3 -0.694 -2.439 -1.829
C4 -0.432 -1.305 -4.660
C5 1.129 -0.062 -2.369
C6 0.827 0.425 -1.148
C7 1.353 1.672 -0.630
C8 1.090 2.204 0.586
C9 0.233 1.637 1.598
C10 0.025 2.232 2.789
C11 -0.818 1.732 3.852
C12 -1.021 2.315 5.080
C13 -1.905 1.581 5.911
C14 -2.366 0.448 5.303
S15 -1.729 0.270 3.722
H16 2.608 -2.365 -4.107
H17 2.440 -3.056 -2.493
H18 1.546 -3.749 -3.850
H19 -0.186 -2.679 -0.894
H20 -1.101 -3.368 -2.232
H21 -1.534 -1.781 -1.601
H22 0.228 -0.825 -5.384
H23 -0.806 -2.228 -5.109
H24 -1.282 -0.643 -4.493
H25 1.809 0.538 -2.973
H26 0.155 -0.138 -0.510
H27 2.018 2.216 -1.291
H28 1.558 3.149 0.838
H29 -0.259 0.693 1.390
H30 0.520 3.174 3.000
H31 -0.544 3.240 5.367
H32 -2.186 1.876 6.909
H33 -3.044 -0.290 5.696

Bonds of each atom but hydrogen, with their lengths:
C1: Si2 1.870, H16 1.092, H17 1.091, H18 1.092
Si2: C1 1.870, C3 1.867, C4 1.869, C5 1.861
C3: Si2 1.867, H19 1.091, H20 1.091, H21 1.091
C4: Si2 1.869, H22 1.091, H23 1.092, H24 1.090
C5: Si2 1.861, C6 1.349, H25 1.090
C6: C5 1.349, C7 1.449, H26 1.084
C7: C6 1.449, C8 1.353, H27 1.084
C8: C7 1.353, C9 1.442, H28 1.084
C9: C8 1.442, C10 1.348, H29 1.085
C10: C9 1.348, C11 1.446, H30 1.085
C11: C10 1.446, C12 1.374, S15 1.728
C12: C11 1.374, C13 1.418, H31 1.080
C13: C12 1.418, C14 1.366, H32 1.078
C14: C13 1.366, S15 1.714, H33 1.076
S15: C11 1.728, C14 1.714

Double bonds: C5=C6, C7=C8, C9=C10
Aromatic bonds: C11:C12, C11:S15, C12:C13, C13:C14, C14:S15

SMILES: C[Si](C)(C)/C=C/C=C\C=C\c1cccs1